**Conformers (computed, isolated molecules, atoms numbered as in the SMILES, hydrogens last, ±0.1 kcal/mol)**

**C#CC[C@H](O)/C=C\C(=O)C(N)=O**

conformer: shape, ΔE (kcal/mol)
1: C2-C3-C4-O5 -57°; C3-C4-O5-H17 54°; C3-C4-C6-C7 -84°; C6-C7-C8-O9 13°; C7-C8-C10-N11 177°, 0.00
2: C2-C3-C4-O5 180°; C3-C4-O5-H17 167°; C3-C4-C6-C7 -172°; C6-C7-C8-O9 -15°; C7-C8-C10-N11 -178°; hydrogen bond O5-H···O9 1.98 Å, 0.10
3: C2-C3-C4-O5 59°; C3-C4-O5-H17 -49°; C3-C4-C6-C7 -84°; C6-C7-C8-O9 10°; C7-C8-C10-N11 178°, 0.58
4: C2-C3-C4-O5 -178°; C3-C4-O5-H17 172°; C3-C4-C6-C7 -138°; C6-C7-C8-O9 142°; C7-C8-C10-N11 169°; hydrogen bond O5-H···O12 1.97 Å, 0.95
5: C2-C3-C4-O5 65°; C3-C4-O5-H17 167°; C3-C4-C6-C7 -168°; C6-C7-C8-O9 -14°; C7-C8-C10-N11 -179°; hydrogen bond O5-H···O9 2.01 Å, 1.44

**C=C(N)c1ccc(C(=O)CC(=O)c2cccc3csnc23)cc1**

1: C1-C2-N3-H26 13°; C1-C2-C4-C5 -34°; C6-C7-C8-O9 -3°; C7-C8-C10-C11 -168°; C8-C10-C11-O12 -117°, 0.00
2: C1-C2-N3-H26 13°; C1-C2-C4-C5 147°; C6-C7-C8-O9 6°; C7-C8-C10-C11 166°; C8-C10-C11-O12 119°, 0.01
3: C1-C2-N3-H26 -162°; C1-C2-C4-C5 -40°; C6-C7-C8-O9 178°; C7-C8-C10-C11 -166°; C8-C10-C11-O12 -118°, 1.65
4: C1-C2-N3-H26 13°; C1-C2-C4-C5 147°; C6-C7-C8-O9 179°; C7-C8-C10-C11 -77°; C8-C10-C11-O12 4°, 2.21

**NC(=O)COCCF**

1: H9-N1-C2-O3 179°; N1-C2-C4-O5 12°; C2-C4-O5-C6 81°; C4-O5-C6-C7 -160°; O5-C6-C7-F8 68°, 0.00
2: H9-N1-C2-O3 0°; N1-C2-C4-O5 8°; C2-C4-O5-C6 -174°; C4-O5-C6-C7 180°; O5-C6-C7-F8 -69°, 0.87
3: H9-N1-C2-O3 -174°; N1-C2-C4-O5 -12°; C2-C4-O5-C6 -98°; C4-O5-C6-C7 74°; O5-C6-C7-F8 63°, 1.39
4: H9-N1-C2-O3 -180°; N1-C2-C4-O5 -2°; C2-C4-O5-C6 167°; C4-O5-C6-C7 79°; O5-C6-C7-F8 -73°, 1.54
5: H9-N1-C2-O3 8°; N1-C2-C4-O5 -18°; C2-C4-O5-C6 -82°; C4-O5-C6-C7 -177°; O5-C6-C7-F8 71°, 1.91

**CC(C)(C)c1ccc([C@H]2CO2)o1**

1: C1-C2-C5-C6 -121°; C7-C8-C9-C10 -62°, 0.00
2: C1-C2-C5-C6 121°; C7-C8-C9-C10 14°, 0.17